# Reaction enthalpies from bond strengths (calculated, isolated molecules, 298.15 K, bond dissociation enthalpies in kJ/mol, from a machine-learned potential, ±2 kJ/mol)

CN(C)CC(=O)CO + C → COCC(=O)CN(C)C + [H][H]; broken O-H in CN(C)CC(=O)CO 453.4, C-H in C 438.0; formed O-C in COCC(=O)CN(C)C 345.6, H-H in [H][H] 435.4; ΔH 891.4 - 781.0 = 110.4 kJ/mol